Computed positions (Å), a relaxed molecule. Atoms in the order of the SMILES, hydrogens last

OOCOC(F)(F)F

Bonds of each atom but hydrogen, with their lengths:
O1: O2 1.446, H9 0.966
O2: O1 1.446, C3 1.383
C3: O2 1.383, O4 1.426, H10 1.087, H11 1.085
O4: C3 1.426, C5 1.344
C5: O4 1.344, F6 1.332, F7 1.340, F8 1.321
F6: C5 1.332
F7: C5 1.340
F8: C5 1.321

O1: at (1.583, 0.613, -1.451)
O2: at (0.149, 0.427, -1.465)
C3: at (-0.345, 1.020, -0.317)
O4: at (0.015, 0.331, 0.879)
C5: at (-0.379, -0.949, 0.987)
F6: at (-1.628, -1.144, 0.567)
F7: at (0.407, -1.777, 0.286)
F8: at (-0.300, -1.302, 2.257)
H9: at (1.868, -0.249, -1.121)
H10: at (-1.424, 1.014, -0.450)
H11: at (0.055, 2.018, -0.172)